Calculated vibrations (isolated molecules, harmonic)

COc1ccc(C2=C[C@H]2C(C)C)cc1, C13H16O:

Harmonic vibrations (cm^-1): 38, 43, 47, 82, 120, 156, 229, 241, 244, 255, 270, 285, 296, 370, 403, 424, 450, 490, 524, 572, 603, 646, 659, 700, 748, 800, 812, 825, 849, 889, 927, 952, 955, 974, 980, 1013, 1029, 1042, 1081, 1111, 1125, 1154, 1175, 1183, 1191, 1213, 1221, 1266, 1286, 1330, 1340, 1343, 1350, 1390, 1406, 1425, 1450, 1479, 1491, 1496, 1507, 1507, 1513, 1517, 1546, 1620, 1657, 1800, 3001, 3024, 3024, 3028, 3042, 3093, 3097, 3102, 3105, 3111, 3160, 3185, 3188, 3209, 3222, 3276
Zero-point energy: 670 kJ/mol
Entropy at 298.15 K (vibrations below 60 cm^-1 counted as 60): 493.7 J/(mol K)
Rotational constants (GHz): 1.932, 0.287, 0.268

CN[C@H]1NC[C@H](CO)[C@]2(S(C)(=O)=O)CCC[C@H]12, C11H22N2O3S:

Harmonic vibrations (cm^-1): 60, 83, 84, 116, 135, 146, 162, 180, 198, 220, 248, 264, 269, 284, 301, 319, 338, 358, 371, 408, 429, 462, 507, 520, 545, 560, 605, 651, 677, 711, 730, 778, 792, 811, 862, 886, 893, 916, 947, 948, 967, 970, 979, 989, 1003, 1026, 1040, 1058, 1083, 1106, 1112, 1142, 1144, 1153, 1160, 1166, 1186, 1192, 1221, 1234, 1245, 1263, 1288, 1303, 1321, 1339, 1342, 1345, 1352, 1355, 1365, 1367, 1391, 1395, 1403, 1429, 1457, 1461, 1467, 1478, 1482, 1494, 1501, 1503, 1512, 1516, 1522, 1543, 1549, 2958, 2988, 3030, 3032, 3050, 3054, 3058, 3059, 3062, 3072, 3075, 3085, 3086, 3108, 3119, 3122, 3156, 3170, 3192, 3525, 3527, 3570
Zero-point energy: 902 kJ/mol
Entropy at 298.15 K (vibrations below 60 cm^-1 counted as 60): 533.6 J/(mol K)
Rotational constants (GHz): 0.527, 0.452, 0.370

CN[C@H]1NC[C@H](CO)[C@]2(S(C)(=O)=O)CCC[C@@H]12, C11H22N2O3S:

Harmonic vibrations (cm^-1): 67, 76, 88, 120, 139, 149, 164, 195, 204, 217, 224, 247, 252, 272, 279, 296, 312, 354, 367, 396, 429, 433, 480, 487, 508, 527, 550, 583, 595, 653, 711, 763, 782, 797, 828, 878, 903, 926, 934, 967, 979, 987, 1001, 1011, 1030, 1050, 1065, 1084, 1102, 1124, 1140, 1147, 1153, 1163, 1168, 1178, 1193, 1209, 1234, 1244, 1250, 1275, 1290, 1299, 1304, 1330, 1333, 1340, 1350, 1355, 1372, 1377, 1388, 1410, 1417, 1421, 1447, 1459, 1462, 1473, 1482, 1488, 1495, 1497, 1509, 1518, 1522, 1530, 1541, 2852, 2952, 2963, 2990, 3004, 3032, 3056, 3059, 3064, 3071, 3084, 3090, 3092, 3117, 3132, 3132, 3148, 3165, 3188, 3530, 3543, 3727
Zero-point energy: 899 kJ/mol
Entropy at 298.15 K (vibrations below 60 cm^-1 counted as 60): 538.7 J/(mol K)
Rotational constants (GHz): 0.587, 0.408, 0.370

CN[C@H]1NC[C@H](CO)[C@@]2(S(C)(=O)=O)CCC[C@H]12, C11H22N2O3S:

Harmonic vibrations (cm^-1): 44, 85, 101, 110, 136, 154, 168, 185, 203, 215, 239, 246, 272, 275, 283, 294, 308, 348, 362, 400, 430, 466, 482, 500, 510, 546, 555, 582, 604, 666, 679, 739, 769, 779, 828, 850, 916, 917, 934, 954, 966, 971, 985, 998, 1017, 1041, 1053, 1080, 1089, 1110, 1136, 1143, 1154, 1159, 1170, 1176, 1188, 1206, 1219, 1235, 1240, 1260, 1283, 1290, 1299, 1305, 1331, 1336, 1340, 1349, 1360, 1382, 1398, 1402, 1423, 1436, 1438, 1456, 1460, 1464, 1474, 1495, 1497, 1511, 1513, 1522, 1525, 1530, 1540, 2989, 3019, 3024, 3026, 3030, 3040, 3063, 3067, 3072, 3079, 3090, 3091, 3093, 3099, 3124, 3130, 3136, 3168, 3198, 3505, 3541, 3779
Zero-point energy: 900 kJ/mol
Entropy at 298.15 K (vibrations below 60 cm^-1 counted as 60): 537.7 J/(mol K)
Rotational constants (GHz): 0.624, 0.389, 0.346

C1CC[C@H]2C[C@H]3CCC[C@H]3S[C@@H]2CC1, C13H22S:

Harmonic vibrations (cm^-1): 61, 80, 101, 133, 185, 200, 228, 265, 268, 312, 329, 333, 372, 400, 426, 462, 516, 554, 592, 672, 740, 759, 777, 796, 803, 848, 873, 894, 904, 917, 940, 949, 963, 981, 1016, 1020, 1034, 1047, 1053, 1068, 1092, 1106, 1133, 1141, 1151, 1157, 1175, 1206, 1218, 1226, 1235, 1247, 1258, 1282, 1284, 1291, 1296, 1312, 1322, 1323, 1336, 1343, 1351, 1365, 1372, 1377, 1390, 1394, 1400, 1404, 1407, 1483, 1490, 1492, 1493, 1494, 1503, 1508, 1513, 1521, 2995, 3004, 3009, 3017, 3025, 3027, 3032, 3035, 3041, 3042, 3049, 3058, 3059, 3062, 3066, 3069, 3072, 3077, 3083, 3088, 3103, 3120
Zero-point energy: 868 kJ/mol
Entropy at 298.15 K (vibrations below 60 cm^-1 counted as 60): 466.4 J/(mol K)
Rotational constants (GHz): 1.231, 0.399, 0.342

C1CC[C@H]2C[C@@H]3CCC[C@H]3S[C@H]2CC1, C13H22S:

Harmonic vibrations (cm^-1): 58, 81, 91, 124, 163, 214, 242, 266, 293, 313, 329, 366, 381, 397, 444, 482, 528, 539, 612, 669, 679, 766, 788, 797, 821, 851, 859, 898, 908, 916, 931, 953, 969, 977, 1000, 1015, 1024, 1050, 1060, 1090, 1096, 1118, 1129, 1134, 1150, 1163, 1176, 1198, 1215, 1236, 1240, 1256, 1262, 1274, 1288, 1299, 1300, 1319, 1324, 1329, 1342, 1349, 1349, 1360, 1376, 1381, 1393, 1395, 1400, 1404, 1421, 1486, 1487, 1493, 1493, 1496, 1500, 1502, 1509, 1520, 2997, 2998, 3006, 3013, 3014, 3015, 3019, 3023, 3025, 3029, 3038, 3050, 3055, 3061, 3064, 3067, 3068, 3074, 3080, 3092, 3105, 3120
Zero-point energy: 868 kJ/mol
Entropy at 298.15 K (vibrations below 60 cm^-1 counted as 60): 465.9 J/(mol K)
Rotational constants (GHz): 1.339, 0.391, 0.336